# Conformers, computed (gas phase, atoms numbered as in the SMILES, hydrogens last, ±0.1 kcal/mol)

## Nc1nc(=O)[nH]cc1Cc1ccccc1

| conformer | shape | ΔE (kcal/mol) |
| --- | --- | --- |
| 1 | H16-N1-C2-N3 156°; C7-C8-C9-C10 -118°; C8-C9-C10-C11 43° | 0.00 |
| 2 | H16-N1-C2-N3 163°; C7-C8-C9-C10 1°; C8-C9-C10-C11 89° | 0.92 |

## Nc1nc(=O)[nH]cc1O

| conformer | shape | ΔE (kcal/mol) |
| --- | --- | --- |
| 1 | H10-N1-C2-N3 4°; C7-C8-O9-H14 -1° | 0.00 |
| 2 | H10-N1-C2-N3 161°; C7-C8-O9-H14 100° | 0.06 |